Electron affinities of radicals, computed (isolated molecules, 298.15 K, from a machine-learned potential, ±1.9 kJ/mol)

| radical | anion | electron affinity (kJ/mol) |
| --- | --- | --- |
| CO[C]1CCOC1=O | CO[C-]1CCOC1=O | 127 |